Computed isomers (gas phase, 298.15 K, from a machine-learned potential, ±0.9 kJ/mol):

C9H16O2:

isomer: relative enthalpy (kJ/mol)
CC(C)[C@@H]1CC[C@H](C(=O)O)C1: 0
CC(C)[C@@H]1CC[C@@H](C(=O)O)C1: 0

C12H10N2:

CC#C[C@@H]1N[C@H]1c1ccc(C#N)cc1: 0
CC#C[C@@H]1N[C@@H]1c1ccc(C#N)cc1: 4

CH2N4O:

Oc1nn[nH]n1: 0
Oc1nnn[nH]1: 5
Nc1nnon1: 109

C8H11N:

C=C(C)[C@@H]1CC[C@H]1C#N: 0
C=C(C)[C@@H]1CC[C@@H]1C#N: 5

C9H7NO:

C=C(/C=C/C#N)c1ccco1: 0
C=C(/C=C\C#N)c1ccco1: 4

C14H20F4O2S:

CCO[C@@]1(F)CC[C@@H](CC(=O)[C@@H]2CC[C@H]2SC(F)(F)F)C1: 0
CCO[C@@]1(F)CC[C@H](CC(=O)[C@@H]2CC[C@@H]2SC(F)(F)F)C1: 4
CCO[C@@]1(F)CC[C@@H](CC(=O)[C@H]2CC[C@H]2SC(F)(F)F)C1: 5
CCO[C@@]1(F)CC[C@@H](CC(=O)[C@@H]2CC[C@@H]2SC(F)(F)F)C1: 10

C5H7BO5:

O=C/C(O)=C/C(=O)CB(O)O: 0
O=C/C(O)=C\C(=O)CB(O)O: 19

C15H23N:

C#C[C@@H]1[C@@H]2CCCC[C@H]2C[C@@H]2NCCC[C@@H]12: 0
C#C[C@@H]1[C@@H]2CCCC[C@H]2C[C@H]2NCCC[C@@H]12: 15
C#C[C@@H]1[C@@H]2CCCC[C@@H]2C[C@H]2NCCC[C@H]12: 23
C#C[C@@H]1[C@@H]2CCCC[C@@H]2C[C@@H]2NCCC[C@H]12: 23